Calculated enthalpies of isomers (isolated molecules, 298.15 K, machine-learned potential, ±1.3 kJ/mol)

C15H26N2OS

| isomer | ΔH relative to the lowest isomer listed (kJ/mol) |
| --- | --- |
| CC(C)(C)[C@H]1C[C@H](NN)OC[C@@H]1C#C[C@@H]1CCSC1 | 3.3 |
| CC(C)(C)[C@H]1C[C@H](NN)OC[C@H]1C#C[C@H]1CCSC1 | 2.3 |
| CC(C)(C)[C@H]1C[C@H](NN)OC[C@H]1C#C[C@@H]1CCSC1 | 0.0 |

C16H20N4S

| isomer | ΔH relative to the lowest isomer listed (kJ/mol) |
| --- | --- |
| c1cc2c(cn1)[C@H]1NCC[C@H](Sc3cc[nH]n3)[C@@H]1CCC2 | 18.1 |
| c1cc2c(cn1)[C@H]1NCC[C@H](Sc3cc[nH]n3)[C@H]1CCC2 | 17.4 |
| c1cc2c(cn1)[C@H]1NCC[C@@H](Sc3cc[nH]n3)[C@H]1CCC2 | 16.7 |
| c1cc2c(cn1)[C@H]1NCC[C@@H](Sc3cc[nH]n3)[C@@H]1CCC2 | 0.0 |